Distorted molecules: calculated positions (nm), relaxed positions (nm), forces (kJ/mol/nm, ±9) and work on the way back, half of force times distance (kJ/mol); atoms in the order of the SMILES, hydrogens last

Fc1ccc(/C=C/C=N/Cl)cc1

19
positions, relaxed positions, forces, work
F 0.3486 0.2661 -0.0987 0.3520 0.2635 -0.1128 1874 -603 -888 10.2
C 0.2624 0.1624 -0.0907 0.2523 0.1788 -0.0839 -1550 3524 699 39.1
C 0.2794 0.0350 -0.1354 0.2624 0.0471 -0.1244 -19882 5265 11527 264.2
C 0.1468 -0.0336 -0.0982 0.1584 -0.0395 -0.0933 8060 -5258 -4765 50.6
C 0.0509 0.0193 -0.0311 0.0457 0.0043 -0.0230 -6217 -8204 926 81.4
C -0.0719 -0.1005 0.0002 -0.0601 -0.0919 0.0069 10497 -274 -5509 42.3
C -0.1714 -0.0716 0.0616 -0.1744 -0.0678 0.0733 -9370 1707 6235 53.8
C -0.2789 -0.1827 0.0985 -0.2711 -0.1731 0.0954 9351 3049 -4672 58.3
N -0.3693 -0.1524 0.1638 -0.3787 -0.1454 0.1597 -8547 1991 4796 37.3
Cl -0.4930 -0.2800 0.1584 -0.4830 -0.2821 0.1768 -25 -49 576 5.2
C 0.0401 0.1375 0.0143 0.0394 0.1387 0.0158 -490 8252 1540 6.3
C 0.1468 0.2247 -0.0352 0.1424 0.2264 -0.0143 -2617 -4354 2199 25.0
H 0.3475 0.0165 -0.1775 0.3498 0.0141 -0.1787 15981 -5703 -10023 31.2
H 0.1518 -0.1551 -0.1265 0.1646 -0.1430 -0.1239 -535 3372 727 17.9
H -0.0399 -0.2001 -0.0401 -0.0426 -0.1928 -0.0292 -535 939 471 6.7
H -0.1951 0.0306 0.1018 -0.1995 0.0298 0.1127 227 -1048 -469 -2.6
H -0.2439 -0.2673 0.0596 -0.2501 -0.2727 0.0569 353 -3859 -1608 11.5
H -0.0544 0.1761 0.0803 -0.0463 0.1756 0.0703 2532 -805 -1745 19.2
H 0.1376 0.3167 0.0111 0.1388 0.3302 0.0154 895 2056 -18 14.4

Sum of the work: 772.2 kJ/mol. Energy above the relaxed shape: 728.8 kJ/mol

N/C(O)=C\C(=O)Cc1cccs1

21
positions, relaxed positions, forces, work
N -0.3613 0.0313 0.0191 -0.3591 0.0259 0.0152 -12578 -4278 -7836 13.0
C -0.2834 -0.0331 -0.0349 -0.2560 -0.0353 -0.0418 20237 -7327 -7116 309.9
O -0.2874 -0.1160 -0.1418 -0.2923 -0.1195 -0.1402 -10591 3347 2642 22.2
C -0.1295 -0.0126 -0.0154 -0.1246 -0.0155 -0.0056 -1373 -1533 1941 8.4
C -0.0955 0.0616 0.1003 -0.0912 0.0758 0.0988 -1037 4079 -67 26.8
O -0.1720 0.1459 0.1643 -0.1743 0.1416 0.1630 -674 -2193 -987 6.1
C 0.0406 0.1034 0.1411 0.0557 0.0927 0.1374 2946 -15668 -568 107.1
C 0.1646 0.0393 0.0323 0.1571 0.0431 0.0397 -3436 -4504 8108 34.3
C 0.2328 -0.0889 0.0370 0.2270 -0.0744 0.0427 -4394 3535 4268 50.5
C 0.3128 -0.0890 -0.0756 0.3123 -0.0920 -0.0698 3069 -16660 11886 58.7
C 0.3103 -0.0023 -0.1492 0.3055 0.0131 -0.1567 -429 18314 -16334 203.3
S 0.1901 0.1285 -0.0870 0.1960 0.1328 -0.1019 2713 2531 -6583 62.5
H -0.3521 0.0812 0.0834 -0.3356 0.0905 0.0901 2485 9753 12489 107.7
H -0.4490 0.0049 -0.0168 -0.4521 0.0072 -0.0166 -2221 597 167 4.1
H -0.2185 -0.1559 -0.1747 -0.2128 -0.1587 -0.1775 6159 -2368 -1458 22.9
H -0.0496 -0.0926 -0.0473 -0.0471 -0.0692 -0.0579 -1966 1494 256 13.7
H 0.0554 0.1926 0.1467 0.0695 0.1986 0.1594 1336 9770 1218 46.5
H 0.0668 0.0265 0.2380 0.0689 0.0395 0.2318 -606 2751 -2011 23.5
H 0.2100 -0.1425 0.1389 0.2175 -0.1457 0.1234 1214 227 -2522 23.7
H 0.3832 -0.1724 -0.0663 0.3760 -0.1777 -0.0850 30 68 -1116 10.1
H 0.3551 0.0403 -0.2618 0.3597 0.0270 -0.2487 -882 -1937 3620 34.6

Sum of the work: 1189.6 kJ/mol. Energy above the relaxed shape: 1115.3 kJ/mol